Calculated geometry and vibrations of CO[C@@H](Cc1cnc(P(C)C)c(F)c1)NC(=O)c1nnc(NN)[nH]1, C13H19FN7O2P (isolated molecules, Å, at the energy minimum)

43
CO[C@@H](Cc1cnc(P(C)C)c(F)c1)NC(=O)c1nnc(NN)[nH]1
C 2.77 0.54 0.02
O 1.82 -0.51 -0.04
C 0.56 -0.13 0.45
C -0.42 -1.24 0.08
C -0.57 -1.39 -1.40
C -1.64 -0.80 -2.07
N -1.83 -0.88 -3.39
C -0.96 -1.56 -4.14
P -1.22 -1.64 -5.97
C -1.17 0.17 -6.29
C -3.04 -1.87 -5.96
C 0.14 -2.17 -3.53
F 1.02 -2.85 -4.28
C 0.35 -2.10 -2.17
N 0.58 0.05 1.89
C 0.56 1.26 2.48
O 0.45 2.34 1.91
C 0.69 1.20 3.95
N 0.84 0.14 4.69
N 0.92 0.56 6.00
C 0.82 1.87 5.99
N 0.90 2.69 7.09
N 0.89 2.04 8.35
N 0.67 2.33 4.72
H 3.67 0.17 -0.45
H 2.99 0.80 1.06
H 2.41 1.43 -0.50
H 0.25 0.83 0.03
H -0.06 -2.17 0.52
H -1.38 -1.01 0.53
H -2.39 -0.25 -1.52
H -1.51 0.35 -7.31
H -0.14 0.53 -6.21
H -1.80 0.71 -5.59
H -3.40 -1.73 -6.98
H -3.52 -1.16 -5.30
H -3.28 -2.89 -5.65
H 1.21 -2.57 -1.73
H 0.73 -0.75 2.49
H 0.24 3.45 7.08
H 1.85 1.81 8.56
H 0.40 1.16 8.25
H 0.62 3.27 4.37

Vibrational wavenumbers, cm⁻¹: 9, 14, 19, 22, 36, 50, 67, 76, 90, 95, 115, 149, 164, 174, 178, 196, 199, 216, 219, 230, 234, 243, 263, 284, 308, 309, 353, 360, 374, 423, 473, 478, 506, 509, 530, 546, 563, 583, 606, 610, 635, 660, 676, 695, 726, 733, 748, 764, 788, 818, 834, 841, 867, 889, 916, 918, 942, 976, 979, 1000, 1032, 1037, 1043, 1083, 1092, 1107, 1112, 1154, 1170, 1182, 1185, 1196, 1215, 1226, 1250, 1267, 1293, 1308, 1308, 1323, 1341, 1362, 1398, 1403, 1416, 1442, 1461, 1462, 1472, 1474, 1480, 1482, 1485, 1487, 1499, 1515, 1535, 1548, 1582, 1598, 1627, 1645, 1709, 1741, 3021, 3030, 3036, 3045, 3057, 3087, 3108, 3123, 3126, 3130, 3135, 3153, 3155, 3211, 3466, 3560, 3576, 3585, 3654
Zero-point energy: 212.0 kcal/mol
Entropy at 298.15 K (vibrations below 60 cm^-1 counted as 60): 710.9 J/(mol K)
Rotational constants (GHz): 0.743, 0.062, 0.061